# Bond dissociation enthalpies, calculated (gas phase, 298.15 K, ±0.02 eV)

## COC1CCCC1CO

{"bond": "O-H", "radicals_formed": "COC1CCCC1C[O] + [H]", "bond_dissociation_enthalpy_ev": 4.598}
{"bond": "C-H", "radicals_formed": "COC1[CH]CCC1CO + [H]", "bond_dissociation_enthalpy_ev": 4.210}
{"bond": "C-H", "radicals_formed": "COC1CC[CH]C1CO + [H]", "bond_dissociation_enthalpy_ev": 4.205}
{"bond": "C-H", "radicals_formed": "COC1C[CH]CC1CO + [H]", "bond_dissociation_enthalpy_ev": 4.180}
{"bond": "C-O", "radicals_formed": "[CH2]C1CCCC1OC + [OH]", "bond_dissociation_enthalpy_ev": 4.164}
{"bond": "C-H", "radicals_formed": "[CH2]OC1CCCC1CO + [H]", "bond_dissociation_enthalpy_ev": 4.164}
{"bond": "C-H", "radicals_formed": "COC1CCC[C]1CO + [H]", "bond_dissociation_enthalpy_ev": 4.151}
{"bond": "C-H", "radicals_formed": "CO[C]1CCCC1CO + [H]", "bond_dissociation_enthalpy_ev": 4.065}
{"bond": "C-H", "radicals_formed": "COC1CCCC1[CH]O + [H]", "bond_dissociation_enthalpy_ev": 4.056}
{"bond": "C-C", "radicals_formed": "COC1[CH]CCC1 + [CH2]O", "bond_dissociation_enthalpy_ev": 3.733}
{"bond": "C-O", "radicals_formed": "C[O] + OCC1[CH]CCC1", "bond_dissociation_enthalpy_ev": 3.722}
{"bond": "C-O", "radicals_formed": "[CH3] + [O]C1CCCC1CO", "bond_dissociation_enthalpy_ev": 3.601}

## OB(O)C1OC1C(F)(F)F

{"bond": "B-O", "radicals_formed": "[OH] + O[B]C1OC1C(F)(F)F", "bond_dissociation_enthalpy_ev": 6.588}
{"bond": "C-F", "radicals_formed": "OB(O)C1OC1[C](F)F + [F]", "bond_dissociation_enthalpy_ev": 5.446}
{"bond": "O-H", "radicals_formed": "[O]B(O)C1OC1C(F)(F)F + [H]", "bond_dissociation_enthalpy_ev": 5.095}
{"bond": "C-B", "radicals_formed": "O[B]O + FC(F)(F)C1[CH]O1", "bond_dissociation_enthalpy_ev": 4.786}
{"bond": "C-H", "radicals_formed": "OB(O)C1O[C]1C(F)(F)F + [H]", "bond_dissociation_enthalpy_ev": 4.570}
{"bond": "C-C", "radicals_formed": "OB(O)C1[CH]O1 + F[C](F)F", "bond_dissociation_enthalpy_ev": 4.417}
{"bond": "C-H", "radicals_formed": "OB(O)[C]1OC1C(F)(F)F + [H]", "bond_dissociation_enthalpy_ev": 4.264}

## C#CCOCC#C

{"bond": "C-H", "radicals_formed": "[C]#CCOCC#C + [H]", "bond_dissociation_enthalpy_ev": 5.772}
{"bond": "C-C", "radicals_formed": "[C]#C + C#CCO[CH2]", "bond_dissociation_enthalpy_ev": 5.222}
{"bond": "C-H", "radicals_formed": "C#C[CH]OCC#C + [H]", "bond_dissociation_enthalpy_ev": 3.715}
{"bond": "C-O", "radicals_formed": "C#C[CH2] + C#CC[O]", "bond_dissociation_enthalpy_ev": 3.190}